## Computed conformers (isolated molecules, atoms numbered as in the SMILES, hydrogens last, ±0.4 kJ/mol)

### NC[C@@H](O)C(=O)CO

| conformer | shape | ΔE (kJ/mol) |
| --- | --- | --- |
| 1 | H9-N1-C2-C3 156°; N1-C2-C3-O4 -54°; C2-C3-O4-H14 36°; C2-C3-C5-O6 40°; C3-C5-C7-O8 -176°; hydrogen bond O4-H···N1 2.18 Å; hydrogen bond O8-H···O6 2.03 Å | 0.0 |
| 2 | H9-N1-C2-C3 -81°; N1-C2-C3-O4 160°; C2-C3-O4-H14 118°; C2-C3-C5-O6 -113°; C3-C5-C7-O8 23°; hydrogen bond O4-H···O6 1.95 Å; hydrogen bond O8-H···N1 1.88 Å | 0.9 |
| 3 | H9-N1-C2-C3 -160°; N1-C2-C3-O4 52°; C2-C3-O4-H14 -36°; C2-C3-C5-O6 66°; C3-C5-C7-O8 178°; hydrogen bond O4-H···N1 2.14 Å; hydrogen bond O8-H···O6 2.03 Å | 1.1 |
| 4 | H9-N1-C2-C3 -75°; N1-C2-C3-O4 162°; C2-C3-O4-H14 123°; C2-C3-C5-O6 -119°; C3-C5-C7-O8 178°; hydrogen bond O4-H···O6 1.98 Å; hydrogen bond O8-H···O6 2.03 Å | 6.7 |

### O=C(CO)[C@@H](O)C1CC1

| conformer | shape | ΔE (kJ/mol) |
| --- | --- | --- |
| 1 | O1-C2-C3-O4 3°; C2-C3-O4-H12 -3°; O1-C2-C5-O6 0°; C2-C5-O6-H14 -1°; C2-C5-C7-C8 -146°; hydrogen bond O4-H···O1 2.04 Å; hydrogen bond O6-H···O1 1.99 Å | 0.0 |
| 2 | O1-C2-C3-O4 3°; C2-C3-O4-H12 -3°; O1-C2-C5-O6 157°; C2-C5-O6-H14 163°; C2-C5-C7-C8 154°; hydrogen bond O4-H···O1 2.03 Å | 6.9 |
| 3 | O1-C2-C3-O4 -11°; C2-C3-O4-H12 13°; O1-C2-C5-O6 -37°; C2-C5-O6-H14 44°; C2-C5-C7-C8 19°; hydrogen bond O4-H···O1 2.08 Å | 9.4 |
| 4 | O1-C2-C3-O4 1°; C2-C3-O4-H12 -1°; O1-C2-C5-O6 170°; C2-C5-O6-H14 -169°; C2-C5-C7-C8 -153°; hydrogen bond O4-H···O1 2.03 Å | 10.5 |
| 5 | O1-C2-C3-O4 4°; C2-C3-O4-H12 -5°; O1-C2-C5-O6 167°; C2-C5-O6-H14 97°; C2-C5-C7-C8 -40°; hydrogen bond O4-H···O1 2.02 Å | 12.3 |

### O=C(CO)[C@@H](O)CCO

| conformer | shape | ΔE (kJ/mol) |
| --- | --- | --- |
| 1 | O1-C2-C3-O4 5°; C2-C3-O4-H12 -6°; O1-C2-C5-O6 7°; C2-C5-O6-H14 -9°; C2-C5-C7-C8 -66°; hydrogen bond O4-H···O1 2.04 Å; hydrogen bond O6-H···O1 2.00 Å | 0.0 |
| 2 | O1-C2-C3-O4 -157°; C2-C3-O4-H12 63°; O1-C2-C5-O6 -2°; C2-C5-O6-H14 -3°; C2-C5-C7-C8 -48°; hydrogen bond O4-H···O9 1.99 Å; hydrogen bond O6-H···O1 1.94 Å | 0.8 |
| 3 | O1-C2-C3-O4 7°; C2-C3-O4-H12 -8°; O1-C2-C5-O6 3°; C2-C5-O6-H14 -4°; C2-C5-C7-C8 -176°; hydrogen bond O4-H···O1 2.06 Å; hydrogen bond O6-H···O1 2.00 Å; hydrogen bond O9-H···O6 2.01 Å | 1.9 |
| 4 | O1-C2-C3-O4 -1°; C2-C3-O4-H12 0°; O1-C2-C5-O6 -180°; C2-C5-O6-H14 165°; C2-C5-C7-C8 167°; hydrogen bond O4-H···O1 2.02 Å; hydrogen bond O6-H···O9 1.94 Å | 2.0 |
| 5 | O1-C2-C3-O4 6°; C2-C3-O4-H12 -5°; O1-C2-C5-O6 4°; C2-C5-O6-H14 -6°; C2-C5-C7-C8 179°; hydrogen bond O4-H···O1 2.04 Å; hydrogen bond O6-H···O1 2.01 Å | 4.7 |

### O=C(CO)[C@@H](O)S

| conformer | shape | ΔE (kJ/mol) |
| --- | --- | --- |
| 1 | O1-C2-C3-O4 -8°; C2-C3-O4-H10 10°; O1-C2-C5-O6 -25°; C2-C5-O6-H12 27°; C2-C5-S7-H13 -54°; hydrogen bond O4-H···O1 2.08 Å; hydrogen bond O6-H···O1 2.12 Å | 0.0 |
| 2 | O1-C2-C3-O4 175°; C2-C3-O4-H10 70°; O1-C2-C5-O6 -15°; C2-C5-O6-H12 18°; C2-C5-S7-H13 -52°; hydrogen bond O6-H···O1 2.04 Å | 0.3 |
| 3 | O1-C2-C3-O4 0°; C2-C3-O4-H10 0°; O1-C2-C5-O6 -15°; C2-C5-O6-H12 26°; C2-C5-S7-H13 174°; hydrogen bond O4-H···O1 2.06 Å; hydrogen bond O6-H···O1 2.10 Å | 4.5 |